Calculated tautomers (isolated molecules, 298.15 K, ±0.016 eV)

{"tautomer_a": "CC=C(O)CCC", "tautomer_b": "CCC=C(O)CC", "delta_h_a_to_b_ev": 0.018, "delta_g_a_to_b_ev": 0.034}
{"tautomer_a": "CC=C(O)CCC", "tautomer_b": "CCCC(=O)CC", "delta_h_a_to_b_ev": -0.481, "delta_g_a_to_b_ev": -0.469}
{"tautomer_a": "NC1NC(=O)C1CCl", "tautomer_b": "NC1NC(O)=C1CCl", "delta_h_a_to_b_ev": 1.245, "delta_g_a_to_b_ev": 1.237}
{"tautomer_a": "NC1NC(=O)C1CCl", "tautomer_b": "NC1N=C(O)C1CCl", "delta_h_a_to_b_ev": 0.681, "delta_g_a_to_b_ev": 0.685}
{"tautomer_a": "CC(=O)C1=CCCC1", "tautomer_b": "C=C(O)C1C=CCC1", "delta_h_a_to_b_ev": 0.659, "delta_g_a_to_b_ev": 0.691}
{"tautomer_a": "CC(=O)C1=CCCC1", "tautomer_b": "CC(=O)C1C=CCC1", "delta_h_a_to_b_ev": 0.155, "delta_g_a_to_b_ev": 0.152}
{"tautomer_a": "CC(=O)C1=CCCC1", "tautomer_b": "C=C(O)C1=CCCC1", "delta_h_a_to_b_ev": 0.475, "delta_g_a_to_b_ev": 0.506}
{"tautomer_a": "CC(=O)C1=CCCC1", "tautomer_b": "CC(O)=C1C=CCC1", "delta_h_a_to_b_ev": 0.389, "delta_g_a_to_b_ev": 0.389}
{"tautomer_a": "ON=Cc1ccnnn1", "tautomer_b": "ON=C=C1C=CN=NN1", "delta_h_a_to_b_ev": 1.488, "delta_g_a_to_b_ev": 1.444}
{"tautomer_a": "ON=Cc1ccnnn1", "tautomer_b": "O=NC=C1C=CN=NN1", "delta_h_a_to_b_ev": 0.626, "delta_g_a_to_b_ev": 0.663}
{"tautomer_a": "ON=Cc1ccnnn1", "tautomer_b": "O=NC=C1C=CNN=N1", "delta_h_a_to_b_ev": 0.896, "delta_g_a_to_b_ev": 0.895}
{"tautomer_a": "ON=Cc1ccnnn1", "tautomer_b": "O=NCc1ccnnn1", "delta_h_a_to_b_ev": 0.799, "delta_g_a_to_b_ev": 0.774}
{"tautomer_a": "Cc1nc(C(N)=O)cs1", "tautomer_b": "C=C1NC(C(=N)O)=CS1", "delta_h_a_to_b_ev": 1.625, "delta_g_a_to_b_ev": 1.635}
{"tautomer_a": "Cc1nc(C(N)=O)cs1", "tautomer_b": "Cc1nc(C(=N)O)cs1", "delta_h_a_to_b_ev": 0.546, "delta_g_a_to_b_ev": 0.564}
{"tautomer_a": "Cc1nc(C(N)=O)cs1", "tautomer_b": "C=C1NC(C(N)=O)=CS1", "delta_h_a_to_b_ev": 1.055, "delta_g_a_to_b_ev": 1.064}
{"tautomer_a": "N=C(CCl)CC1CC1", "tautomer_b": "NC(=CC1CC1)CCl", "delta_h_a_to_b_ev": 0.008, "delta_g_a_to_b_ev": 0.012}
{"tautomer_a": "N=C(CCl)CC1CC1", "tautomer_b": "NC(=CCl)CC1CC1", "delta_h_a_to_b_ev": -0.016, "delta_g_a_to_b_ev": -0.003}